Enthalpies of isomers, computed (gas phase, 298.15 K, ±1.1 kJ/mol)

C14H24N2O:

isomer	ΔH relative to the lowest isomer listed (kJ/mol)
C=CCN(CC=O)[C@@H]1CCC[C@@H]2NCC[C@@H]2C1	0
C=CCN(CC=O)[C@@H]1CCC[C@H]2NCC[C@@H]2C1	5
C=CCN(CC=O)[C@@H]1CCC[C@@H]2NCC[C@H]2C1	5
C=CCN(CC=O)[C@@H]1CCC[C@H]2NCC[C@H]2C1	8

C13H24O2S:

isomer	ΔH relative to the lowest isomer listed (kJ/mol)
CCO[C@@H]1CCCC[C@@H](OCC2CSC2)C1	0
CCO[C@@H]1CCCC[C@H](OCC2CSC2)C1	2

C8H15ClF3N3:

isomer	ΔH relative to the lowest isomer listed (kJ/mol)
CC(C)N(N)[C@@H]1C[C@@H](Cl)N[C@H]1C(F)(F)F	0
CC(C)N(N)[C@@H]1C[C@H](Cl)N[C@H]1C(F)(F)F	1
CC(C)N(N)[C@@H]1C[C@@H](Cl)N[C@@H]1C(F)(F)F	6
CC(C)N(N)[C@@H]1C[C@H](Cl)N[C@@H]1C(F)(F)F	22

C6H8OSi:

isomer	ΔH relative to the lowest isomer listed (kJ/mol)
O=C1C=CC=C[C@@H]1[SiH3]	0
C#CCC(=O)/C=C\[SiH3]	174